Distorted molecules: calculated positions (Å) and forces (eV/Å, ±0.009); atoms in the order of the SMILES, hydrogens last

## O=CC[C@H](C[N+](=O)[O-])c1ccco1

Energy above the relaxed shape: 0.542 eV

atom x y z Fx Fy Fz
O1 -2.486 0.886 2.307 -0.311 -0.445 -0.821
C2 -2.651 0.040 1.441 1.405 0.298 1.267
C3 -1.508 -0.558 0.663 -0.377 2.571 -3.157
C4 -0.181 0.250 0.765 -0.372 -1.700 -1.232
C5 -0.233 1.660 0.252 -1.342 1.612 1.284
N6 -0.582 1.757 -1.176 3.416 -0.334 0.295
O7 -1.709 1.602 -1.486 -3.072 -0.209 -0.890
O8 0.367 1.891 -1.951 -0.279 0.173 0.012
C9 0.920 -0.501 0.073 -2.102 -0.147 0.072
C10 0.914 -1.523 -0.796 0.385 -1.763 -1.278
C11 2.334 -1.733 -1.126 -1.345 -1.153 -1.107
C12 2.993 -0.789 -0.465 0.809 0.065 0.111
O13 2.141 -0.056 0.268 1.325 1.515 1.068
H14 -3.615 -0.406 1.276 -0.814 -0.144 -0.230
H15 -1.347 -1.560 0.914 0.162 -1.575 0.609
H16 -1.842 -0.566 -0.466 0.501 -0.113 2.013
H17 0.051 0.301 1.793 0.368 0.330 1.283
H18 -1.060 2.183 0.799 0.865 -0.265 -0.491
H19 0.712 2.177 0.379 -0.014 -0.118 0.013
H20 0.072 -2.121 -1.214 0.847 0.809 0.642
H21 2.751 -2.479 -1.812 -0.278 0.493 0.466
H22 4.026 -0.527 -0.403 0.224 0.095 0.071

## CS[C@H](O)CC(=O)CC(=O)O

Energy above the relaxed shape: 0.537 eV

atom x y z Fx Fy Fz
C1 0.660 2.896 -2.697 1.953 0.782 -2.803
S2 1.340 1.368 -2.034 0.075 0.043 -0.115
C3 0.253 1.194 -0.613 -0.032 0.037 0.001
O4 0.450 2.287 0.259 0.019 0.006 -0.022
C5 0.567 -0.129 0.063 0.002 -0.020 -0.010
C6 -0.317 -0.389 1.255 -0.003 0.014 -0.006
O7 -1.088 0.437 1.696 -0.006 0.001 0.005
C8 -0.200 -1.748 1.915 -0.004 0.017 0.007
C9 -0.896 -2.806 1.100 -0.010 -0.022 -0.026
O10 -1.408 -2.637 0.025 0.014 0.001 0.022
O11 -0.878 -3.994 1.729 -0.010 -0.001 -0.016
H12 0.733 3.686 -1.956 0.122 0.071 -0.134
H13 -0.376 2.755 -2.998 0.091 0.035 -0.171
H14 1.373 3.209 -3.743 -2.217 -0.958 3.231
H15 -0.781 1.183 -0.973 0.001 -0.004 0.006
H16 -0.222 2.194 0.945 -0.014 -0.006 0.018
H17 0.451 -0.960 -0.636 0.002 0.001 0.006
H18 1.606 -0.129 0.407 0.000 0.002 -0.001
H19 0.845 -2.040 2.026 0.003 -0.005 0.000
H20 -0.653 -1.710 2.904 0.006 -0.005 -0.003
H21 -1.341 -4.617 1.154 0.009 0.012 0.015